# Computed geometry (gas phase, Å, at the energy minimum)

44
C14H20N4O6
H -1.877 -2.022 2.366
C 2.407 -0.178 1.454
C -1.273 -2.570 -0.117
N -0.877 2.859 0.368
O 0.464 -0.314 -2.201
H 1.406 1.934 0.096
H 2.053 1.612 -1.509
C -1.416 4.051 -1.430
H -2.382 -3.464 -1.701
H 0.637 -1.792 -0.442
C -2.090 0.017 -0.352
H -2.746 -0.501 0.361
O -2.547 0.643 -1.281
O -1.883 -3.186 0.734
C 1.587 1.146 -0.636
C -0.613 -0.086 -0.055
H -0.037 -1.164 3.554
C -1.516 -2.822 -1.579
H -1.573 4.324 1.682
H 2.345 -2.306 1.167
H 1.803 0.596 1.929
O 2.796 -0.993 -0.816
H -0.632 -3.309 -1.994
C -0.183 -1.556 0.237
H 3.389 -0.128 1.924
H 2.123 -1.785 2.821
C -1.420 4.017 0.662
H -1.521 4.277 -2.476
H -0.497 0.458 0.887
H 3.547 0.748 -0.069
H 0.144 -2.819 1.914
C 1.848 -1.560 1.787
N -0.867 2.884 -0.995
C 2.612 0.180 -0.034
H 0.260 0.175 -3.015
O -1.737 -1.085 2.581
H -1.640 -1.891 -2.129
C 0.236 0.601 -1.135
N -0.321 -0.887 2.619
O -0.441 1.943 -2.998
C 0.343 -1.769 1.664
N -1.769 4.792 -0.413
H 2.293 -0.888 -1.630
C -0.436 1.818 -1.798
SMILES: CC(=O)[C@@H]1[C@H](NO)CC[C@@H](O)C[C@](O)(C(=O)n2cncn2)[C@H]1C=O

29
C11H16O2
H 1.724 1.919 -1.267
C 0.351 0.977 0.058
C 1.729 1.122 -0.515
C -3.361 -1.641 1.021
H -3.476 -0.260 -0.784
C -1.711 -0.299 0.643
C 2.638 1.085 1.922
C -1.974 -1.435 1.666
H 0.790 -0.011 -4.149
H -3.728 -2.659 0.915
C -0.348 -0.158 0.073
H -2.382 -1.649 -0.935
H -1.924 -1.182 2.723
H 0.088 -1.050 -0.366
O 2.360 2.432 1.509
H 2.404 -1.168 -2.780
C 0.946 0.320 -3.135
H 1.769 0.518 2.227
H 0.351 1.140 -2.766
H -0.063 1.881 0.491
C -2.819 -0.933 -0.239
H 3.531 0.972 2.520
C 2.765 1.486 0.525
H 3.758 1.649 0.122
H -4.120 -1.038 1.517
H -1.317 -2.283 1.469
H -2.056 0.654 1.049
C 1.850 -0.323 -2.397
O 2.225 -0.066 -1.118
SMILES: C=CO[C@@H](/C=C/C1CCC1)[C@@H]1CO1

29
C11H16O2
C -0.050 -2.327 -1.409
C 1.978 -1.773 -0.979
C 0.601 -1.135 -0.660
O -2.292 0.295 -0.957
C -3.053 0.389 0.256
H 0.047 1.621 -0.264
H -0.541 0.212 2.351
C -2.047 1.390 -0.083
H 0.363 3.934 2.407
H -0.273 -3.138 -0.715
C 0.233 -0.917 0.762
H 2.800 -1.103 -1.222
C 1.301 -2.560 -2.121
H 0.461 -0.232 -1.253
H 1.895 1.700 0.918
H -0.931 -2.108 -2.005
H 2.285 -2.439 -0.172
H 2.574 3.125 1.886
H -4.099 0.625 0.116
C -0.307 0.183 1.293
C -0.669 1.427 0.540
H -2.379 2.353 -0.457
H -2.817 -0.370 0.990
O -0.696 2.559 1.406
H 1.619 -3.586 -2.289
H 1.350 -2.013 -3.062
C 1.721 2.590 1.501
C 0.506 3.055 1.795
H 0.422 -1.758 1.425
SMILES: C=CO[C@@H](/C=C\C1CCC1)[C@@H]1CO1

21
C6H9N3O3
C 2.198 0.598 -1.340
N 0.924 1.045 -1.073
H -1.039 -2.266 1.169
C -3.027 -1.807 0.752
H 3.006 1.746 0.306
C -1.710 -1.419 1.306
C -1.179 -0.262 0.465
H 4.180 0.772 -0.610
N -4.076 -2.108 0.368
N -1.737 -1.016 2.693
H -1.038 1.046 -1.708
C -0.209 0.359 -1.568
O 2.407 -0.337 -2.083
H 3.525 2.259 -1.302
H 0.054 -0.160 -2.481
H -2.278 -1.668 3.243
O -1.254 0.890 0.805
H -2.161 -0.100 2.770
C 3.294 1.393 -0.682
H 0.779 1.731 -0.355
O -0.658 -0.697 -0.676
SMILES: CC(=O)NCOC(=O)[C@@H](N)C#N